Effects of one substituent, calculated (gas phase, 298.15 K, ±0.5 kcal/mol):

Bond dissociation enthalpy

substituent	molecule	product	bond dissociation enthalpy (kcal/mol)
mercapto	COP(=O)(CC(=O)NCS)OC	[CH2]P(=O)(OC)OC + O=[C]NCS	90.5
H	CNC(=O)CP(=O)(OC)OC	CN[C]=O + [CH2]P(=O)(OC)OC	91.0
acetoxy	COP(=O)(CC(=O)NCOC(C)=O)OC	[CH2]P(=O)(OC)OC + CC(=O)OCN[C]=O	91.2
acetamido	COP(=O)(CC(=O)NCNC(C)=O)OC	[CH2]P(=O)(OC)OC + CC(=O)NCN[C]=O	91.3
methylsulfonyl	COP(=O)(CC(=O)NCS(C)(=O)=O)OC	[CH2]P(=O)(OC)OC + CS(=O)(=O)CN[C]=O	92.1
carboxy	COP(=O)(CC(=O)NCC(=O)O)OC	[CH2]P(=O)(OC)OC + O=[C]NCC(=O)O	92.3
phenyl	COP(=O)(CC(=O)NCc1ccccc1)OC	[CH2]P(=O)(OC)OC + O=[C]NCc1ccccc1	93.1
nitro	COP(=O)(CC(=O)NC[N+](=O)[O-])OC	[CH2]P(=O)(OC)OC + O=[C]NC[N+](=O)[O-]	95.2

substituent	molecule	product	bond dissociation enthalpy (kcal/mol)
4-chlorophenyl	CN(Cc1ccc(Cl)cc1)[N+](=O)[O-]	CN([CH]c1ccc(Cl)cc1)[N+](=O)[O-] + [H]	86.0
4-methylphenyl	Cc1ccc(CN(C)[N+](=O)[O-])cc1	Cc1ccc([CH]N(C)[N+](=O)[O-])cc1 + [H]	86.0
4-methoxyphenyl	COc1ccc(CN(C)[N+](=O)[O-])cc1	COc1ccc([CH]N(C)[N+](=O)[O-])cc1 + [H]	86.2
4-fluorophenyl	CN(Cc1ccc(F)cc1)[N+](=O)[O-]	CN([CH]c1ccc(F)cc1)[N+](=O)[O-] + [H]	86.5
carboxy	CN(CC(=O)O)[N+](=O)[O-]	CN([CH]C(=O)O)[N+](=O)[O-] + [H]	88.0
methoxycarbonyl	COC(=O)CN(C)[N+](=O)[O-]	COC(=O)[CH]N(C)[N+](=O)[O-] + [H]	88.4
dihydroxyboryl	CN(CB(O)O)[N+](=O)[O-]	CN([CH]B(O)O)[N+](=O)[O-] + [H]	90.4
dimethylamino	CN(C)CN(C)[N+](=O)[O-]	CN(C)[CH]N(C)[N+](=O)[O-] + [H]	92.4
hydroxymethyl	CN(CCO)[N+](=O)[O-]	CN([CH]CO)[N+](=O)[O-] + [H]	93.1
H	CN(C)[N+](=O)[O-]	[CH2]N(C)[N+](=O)[O-] + [H]	93.1
cyclobutyl	CN(CC1CCC1)[N+](=O)[O-]	CN([CH]C1CCC1)[N+](=O)[O-] + [H]	93.3
fluoromethyl	CN(CCF)[N+](=O)[O-]	CN([CH]CF)[N+](=O)[O-] + [H]	93.6
allyl	C=CCCN(C)[N+](=O)[O-]	C=CC[CH]N(C)[N+](=O)[O-] + [H]	93.8
mercapto	CN(CS)[N+](=O)[O-]	CN([CH]S)[N+](=O)[O-] + [H]	94.2
trifluoromethyl	CN(CC(F)(F)F)[N+](=O)[O-]	CN([CH]C(F)(F)F)[N+](=O)[O-] + [H]	95.2
methoxymethyl	COCCN(C)[N+](=O)[O-]	COC[CH]N(C)[N+](=O)[O-] + [H]	97.3
bromo	CN(CBr)[N+](=O)[O-]	CN([CH]Br)[N+](=O)[O-] + [H]	97.4
trifluoromethoxy	CN(COC(F)(F)F)[N+](=O)[O-]	CN([CH]OC(F)(F)F)[N+](=O)[O-] + [H]	98.0
acetamido	CC(=O)NCN(C)[N+](=O)[O-]	CC(=O)N[CH]N(C)[N+](=O)[O-] + [H]	98.4
acetoxy	CC(=O)OCN(C)[N+](=O)[O-]	CC(=O)O[CH]N(C)[N+](=O)[O-] + [H]	98.6

Deprotonation enthalpy

substituent	molecule	product	deprotonation enthalpy (kcal/mol)
4-cyanophenyl	N#Cc1ccc(CC(Cl)C=O)cc1	N#Cc1ccc(C[C-](Cl)C=O)cc1	341.1
4-chlorophenyl	O=CC(Cl)Cc1ccc(Cl)cc1	O=C[C-](Cl)Cc1ccc(Cl)cc1	345.6
hydroxy	O=CC(Cl)CO	O=C[C-](Cl)CO	346.4
chloromethyl	O=CC(Cl)CCCl	O=C[C-](Cl)CCCl	347.0
tert-butyl	CC(C)(C)CC(Cl)C=O	CC(C)(C)C[C-](Cl)C=O	350.1
amino	NCC(Cl)C=O	NC[C-](Cl)C=O	351.5
propynyl	CC#CCC(Cl)C=O	CC#CC[C-](Cl)C=O	352.4
H	CC(Cl)C=O	C[C-](Cl)C=O	355.3